# Reaction enthalpies from bond strengths, calculated (isolated molecules, 298.15 K, bond dissociation enthalpies in kJ/mol, ±3 kJ/mol)

NC(=O)CCc1cccc([N+](=O)[O-])c1 + BrBr → O=C(Br)CCc1cccc([N+](=O)[O-])c1 + NBr: ΔH 103.0 kJ/mol
  broken: C-N in NC(=O)CCc1cccc([N+](=O)[O-])c1 418.4, Br-Br in BrBr 192.5
  formed: C-Br in O=C(Br)CCc1cccc([N+](=O)[O-])c1 290.1, N-Br in NBr 217.8

NC(=O)c1cccc(CCC(=O)O)c1 + ClCl → O=C(O)CCCl + NC(=O)c1cccc(Cl)c1: ΔH -77.7 kJ/mol
  broken: C-C in NC(=O)c1cccc(CCC(=O)O)c1 436.3, Cl-Cl in ClCl 242.0
  formed: C-Cl in O=C(O)CCCl 351.5, C-Cl in NC(=O)c1cccc(Cl)c1 404.5

NC(=O)c1cccc(CCS)c1 + S → NC(=O)c1cccc(S)c1 + CCS: ΔH 24.3 kJ/mol
  broken: C-C in NC(=O)c1cccc(CCS)c1 431.4, S-H in S 380.5
  formed: C-S in NC(=O)c1cccc(S)c1 366.5, C-H in CCS 421.1

NCCCc1cccc(Br)c1 + CCl → CCCCN + Clc1cccc(Br)c1: ΔH 8.4 kJ/mol
  broken: C-C in NCCCc1cccc(Br)c1 435.1, C-Cl in CCl 349.7
  formed: C-C in CCCCN 373.4, C-Cl in Clc1cccc(Br)c1 403.0

NCCCc1cccc(C(F)(F)F)c1 + C → CCCCN + FC(F)(F)c1ccccc1: ΔH 28.4 kJ/mol
  broken: C-C in NCCCc1cccc(C(F)(F)F)c1 437.8, C-H in C 438.0
  formed: C-C in CCCCN 373.4, C-H in FC(F)(F)c1ccccc1 474.0